## Electron affinities of radicals, computed (isolated molecules, 298.15 K, ±0.5 kcal/mol)

| radical | anion | electron affinity (kcal/mol) |
| --- | --- | --- |
| Cc1ncc(C[O])cn1 | Cc1ncc(C[O-])cn1 | 57.4 |